**Geometry, computed (gas phase, Å, at the energy minimum)**

O=S(=O)(Nc1ccccc1)[C@@H]1CN[C@@H]2C[C@H](C(F)F)CCS[C@H]2C1, C16H22F2N2O2S2:

Rotational constants (GHz): 0.490, 0.096, 0.087

46
O=S(=O)(Nc1ccccc1)[C@@H]1CN[C@@H]2C[C@H](C(F)F)CCS[C@H]2C1
C 0.8026 -0.3237 1.7671
H 2.1362 1.0414 1.0537
C -0.7711 0.1323 -0.1335
F 1.5990 -3.9425 4.8638
C 1.3571 -2.5210 2.9894
H -1.6483 0.0834 0.5193
H 0.8816 -4.4021 0.1026
C 0.3427 1.9856 1.1709
C -1.6663 3.2829 -3.1087
H -0.9294 4.0157 -2.8175
H 0.8504 -4.5334 2.4702
C 1.0598 -3.4613 0.6207
H -1.1698 2.2440 -0.3559
H 1.8482 -2.9418 0.0757
C 2.0695 -2.8012 4.2913
F 3.4032 -2.9902 4.0811
H 2.6875 -1.3834 1.6981
H 2.4983 -4.0945 2.0615
H -4.2567 0.6373 -4.2324
C -1.3110 1.9372 -3.1820
O 0.9498 3.3817 -1.5263
H -1.1047 -0.1956 -1.1188
C 0.2941 -0.8195 0.4089
C -3.9066 2.7171 -3.8246
C -0.3166 1.5896 -0.1608
H -4.9118 3.0231 -4.0749
H 2.3091 -0.5949 3.2089
H 0.8005 2.9696 1.0863
H -0.0556 -0.2805 2.4496
C -2.2485 0.9868 -3.5825
H 0.3061 -2.3855 3.2566
S -0.4453 -2.4762 0.4194
C 1.8767 -1.1988 2.4083
H -0.4572 2.0574 1.9121
C 1.4674 -3.7330 2.0637
H 1.9644 -1.9957 5.0178
H 1.1389 -0.8532 -0.2825
N 1.3249 1.0387 1.6625
C -2.9680 3.6595 -3.4187
N 0.0086 1.5081 -2.8803
H 0.2001 0.5392 -3.0921
C -3.5389 1.3797 -3.9142
H -3.2428 4.7029 -3.3579
S 0.7961 1.9642 -1.5087
H -1.9662 -0.0572 -3.6377
O 1.9420 1.1080 -1.4493

O=C[C@@H]1CC(=O)N(C(=O)O)C1, C6H7NO4:

Rotational constants (GHz): 1.758, 0.917, 0.721

18
O=C[C@@H]1CC(=O)N(C(=O)O)C1
O -0.2740 -1.8819 2.4598
H -1.3278 -2.6459 -0.2583
H 0.2305 0.6358 1.8501
N -0.1067 -0.8708 0.4350
C -0.3806 2.2713 -0.0611
C 0.6992 0.2282 0.9598
O -1.2662 -2.8425 0.7039
H -0.4424 2.9830 -0.9045
H 1.6598 1.7603 -0.2685
C -0.2776 -0.8315 -0.9219
O -1.1488 2.3413 0.8625
O -0.8938 -1.6525 -1.5807
H -0.1495 0.8782 -2.2142
C -0.5507 -1.9013 1.2954
H 1.6980 -0.1262 1.2094
C 0.4483 0.3830 -1.4508
H 1.3714 0.0428 -1.9197
C 0.7108 1.2287 -0.1961

C=CCC(=N)OCCl, C5H8ClNO:

Rotational constants (GHz): 5.146, 0.705, 0.686

16
C=CCC(=N)OCCl
H -1.6078 1.0760 -3.3511
H -0.2857 -0.6314 2.9633
C 0.7657 -0.7043 2.7120
C 0.4706 -0.2606 -0.8986
H 0.0033 1.7528 -1.6627
N -0.8621 0.5541 1.0571
Cl 1.5579 0.7531 3.3668
H -1.4079 0.9976 0.3253
C -0.2362 0.7038 -1.7960
H 0.2530 -1.2894 -1.1911
H 1.5524 -0.1364 -0.9686
H -1.3816 -0.6952 -2.8751
C 0.0925 -0.0977 0.5497
C -1.1238 0.3444 -2.7212
O 0.9546 -0.8077 1.3315
H 1.2550 -1.5592 3.1589

C/C(S)=C\c1nn[nH]n1, C4H6N4S:

Rotational constants (GHz): 4.364, 0.690, 0.598

15
C/C(S)=C\c1nn[nH]n1
N -0.2528 -1.4637 -0.8789
N 1.0955 -2.1218 0.7688
H -0.3141 3.6650 0.5509
N 0.7784 -3.0915 -0.0705
S 0.1012 2.7735 1.4553
N -0.0173 -2.7361 -1.0570
C -0.0986 1.3512 0.4305
H 1.0980 0.2471 1.7492
H -1.9467 1.8463 -0.4987
H 1.1164 -4.0330 0.0298
C 0.4942 0.2212 0.8514
C 0.4312 -1.0932 0.2392
H -0.5218 2.3054 -1.4228
H -1.0173 0.6046 -1.3577
C -0.9463 1.5249 -0.7893

C/C(=N/O)c1cnncn1, C5H6N4O:

Rotational constants (GHz): 2.559, 1.076, 0.798

16
C/C(=N/O)c1cnncn1
H -1.1056 -3.0744 -1.1781
C -0.2373 0.2000 0.1897
H 2.5277 -1.0215 -1.4861
N 0.3901 0.9320 1.1030
H 2.5664 -0.1880 0.0864
C 0.6223 -0.7073 -0.6131
H 0.0857 2.3569 2.5691
N 0.2764 -1.8432 -1.0967
H 2.0631 0.6888 -1.3469
C 2.0362 -0.2845 -0.8585
H -2.1634 -0.1864 -0.7423
O -1.0412 -2.1977 -0.7930
N -2.3192 1.2415 0.7118
C -1.6170 0.3712 -0.0006
C -0.3895 1.7620 1.8023
N -1.6947 1.9504 1.6531

C/C(=N\O)c1cnncn1, C5H6N4O:

Rotational constants (GHz): 3.535, 0.857, 0.693

16
C/C(=N\O)c1cnncn1
C -0.2499 0.5029 0.7084
H 0.3861 2.4842 1.1287
H -1.9144 -1.3860 -0.4670
H 1.6795 1.3871 0.5906
H 2.3339 -1.1180 -2.5577
O -1.5885 1.2434 2.2939
C 0.0173 -0.3909 -0.4380
C 0.7794 1.4706 1.1882
N 1.2024 -0.3185 -1.0217
N -1.4162 0.3705 1.2290
H 1.0074 1.2776 2.2352
C 1.3763 -1.1520 -2.0579
H -2.4803 1.0419 2.5878
C -0.9399 -1.3025 -0.9224
N 0.5035 -2.0181 -2.5455
N -0.6966 -2.0922 -1.9517